# Geometry and vibrations, calculated (gas phase, Å, at the energy minimum)

## C#CCc1ncccc1CCO, C10H11NO

23
C#CCc1ncccc1CCO C10H11NO
H -0.62 -2.25 0.35
C -0.97 1.44 2.14
H -1.46 -0.84 0.98
H -0.59 2.78 0.57
C 1.51 -1.02 -0.58
C 2.64 -0.25 -0.82
O -1.15 -1.81 -2.23
C -1.11 1.19 3.31
H -0.39 -1.27 -2.46
N 1.49 1.71 -0.08
H 3.55 -0.70 -1.20
C 2.58 1.11 -0.56
H -2.67 -1.83 -0.92
H -1.23 0.98 4.35
H 3.44 1.74 -0.73
C -0.78 1.72 0.72
C -1.79 -1.22 -1.11
C -0.90 -1.22 0.13
H -2.12 -0.21 -1.35
C 0.35 -0.41 -0.09
H -1.69 1.46 0.18
C 0.41 0.97 0.15
H 1.51 -2.08 -0.77

Vibrational wavenumbers, cm⁻¹: 51, 69, 87, 95, 145, 199, 274, 312, 328, 342, 396, 406, 443, 478, 553, 604, 630, 648, 654, 726, 794, 813, 860, 892, 929, 951, 962, 973, 1001, 1046, 1084, 1090, 1127, 1180, 1193, 1216, 1240, 1256, 1286, 1314, 1340, 1367, 1391, 1421, 1472, 1479, 1489, 1498, 1514, 1621, 1635, 2176, 3013, 3055, 3060, 3107, 3111, 3119, 3178, 3182, 3210, 3464, 3823
Zero-point energy: 117.8 kcal/mol
Entropy at 298.15 K (vibrations below 60 cm^-1 counted as 60): 443.3 J/(mol K)
Rotational constants (GHz): 1.051, 0.877, 0.557

## C#CCc1ncccc1CCl, C9H8ClN

19
C#CCc1ncccc1CCl C9H8ClN
N -1.47 0.18 -1.22
C -2.22 -0.90 -0.97
C 2.77 1.02 -1.71
H -0.19 2.23 -1.47
H 3.72 0.77 -2.11
H 1.87 0.31 1.07
C -1.99 -1.77 0.08
H 0.49 2.28 0.16
H -2.62 -2.63 0.23
H -0.71 -2.14 1.77
C 1.01 -0.07 1.60
Cl 0.56 1.20 2.80
C 1.68 1.32 -1.27
H -3.04 -1.08 -1.66
H 1.30 -0.94 2.19
C -0.93 -1.50 0.93
C 0.37 1.66 -0.73
C -0.13 -0.38 0.70
C -0.45 0.43 -0.40

Vibrational wavenumbers, cm⁻¹: 44, 74, 91, 111, 195, 287, 311, 326, 396, 403, 458, 535, 596, 629, 646, 655, 713, 752, 802, 829, 880, 929, 942, 962, 968, 1000, 1084, 1118, 1168, 1195, 1229, 1258, 1282, 1303, 1320, 1344, 1475, 1482, 1492, 1506, 1624, 1640, 2175, 3056, 3103, 3119, 3168, 3178, 3182, 3214, 3464
Zero-point energy: 91.1 kcal/mol
Entropy at 298.15 K (vibrations below 60 cm^-1 counted as 60): 421.1 J/(mol K)
Rotational constants (GHz): 1.063, 0.895, 0.575

## C#CCc1ncccc1OC(C)=O, C10H9NO2

22
C#CCc1ncccc1OC(C)=O C10H9NO2
C -1.17 -1.16 -1.31
C -0.44 0.87 -2.88
H -1.58 2.79 -0.61
H 2.39 -2.14 2.51
H -1.58 3.10 1.12
C -0.94 3.01 0.24
C 0.02 1.89 0.42
H 1.22 0.09 2.49
H -0.40 3.93 0.08
C 1.66 -1.90 1.76
H -1.25 -2.08 -1.90
C 0.09 -0.44 0.75
C 1.01 -0.67 1.75
N 0.45 -2.60 -0.19
H -0.12 1.67 -3.50
C -0.78 -0.05 -2.18
C -0.17 -1.41 -0.21
O 1.22 1.95 0.35
H -2.15 -0.95 -0.88
H 1.82 -3.79 0.75
O -0.65 0.73 0.69
C 1.34 -2.82 0.77

Vibrational wavenumbers, cm⁻¹: 46, 61, 78, 88, 103, 120, 190, 264, 308, 323, 326, 414, 447, 485, 531, 557, 591, 627, 645, 651, 676, 765, 785, 820, 876, 920, 936, 957, 966, 995, 1028, 1070, 1079, 1124, 1187, 1214, 1240, 1262, 1280, 1310, 1348, 1407, 1467, 1480, 1486, 1488, 1493, 1626, 1642, 1831, 2177, 3055, 3066, 3119, 3143, 3183, 3183, 3208, 3222, 3463
Zero-point energy: 105.0 kcal/mol
Entropy at 298.15 K (vibrations below 60 cm^-1 counted as 60): 462.8 J/(mol K)
Rotational constants (GHz): 1.224, 0.731, 0.523

## C#CCc1ncccc1[S@](C)=O, C9H9NOS

21
C#CCc1ncccc1[S@](C)=O C9H9NOS
H 0.35 1.33 2.54
C 2.69 0.66 0.18
C 0.17 -1.69 -1.04
H -0.57 -2.24 -0.46
N 2.07 -0.28 -0.54
C -0.98 -0.63 -3.20
H -3.42 0.35 0.51
C 0.84 0.91 1.67
C -0.46 -1.12 -2.23
H -1.43 -0.21 -4.06
H 2.69 2.02 1.84
H -2.08 1.53 0.45
C 0.83 -0.63 -0.18
O -1.65 0.10 2.79
H -2.15 0.18 -0.73
C 2.13 1.28 1.29
H 0.95 -2.39 -1.34
C 0.18 -0.04 0.91
C -2.37 0.49 0.29
S -1.46 -0.53 1.46
H 3.69 0.91 -0.14

Vibrational wavenumbers, cm⁻¹: 41, 79, 85, 123, 179, 197, 235, 270, 299, 322, 354, 392, 408, 471, 486, 543, 623, 650, 656, 686, 699, 781, 819, 863, 926, 961, 963, 975, 985, 1014, 1060, 1079, 1122, 1153, 1193, 1226, 1270, 1310, 1338, 1344, 1457, 1461, 1470, 1472, 1478, 1611, 1620, 2177, 3041, 3051, 3107, 3153, 3157, 3180, 3191, 3212, 3461
Zero-point energy: 99.3 kcal/mol
Entropy at 298.15 K (vibrations below 60 cm^-1 counted as 60): 447.3 J/(mol K)
Rotational constants (GHz): 0.960, 0.857, 0.516